Enthalpies of homolysis, computed (gas phase, 298.15 K, ±2 kJ/mol)

Cc1nncc(OC(C)CP(C)C)c1SC(F)F

bond	radicals formed	enthalpy of homolysis (kJ/mol)
C-S	Cc1nncc(OC(C)CP(C)C)c1[S] + F[CH]F	283.5
C-O	Cc1nncc([O])c1SC(F)F + C[CH]CP(C)C	286.6
C-P	[CH2]C(C)Oc1cnnc(C)c1SC(F)F + C[P]C	310.1
C-P	C[P]CC(C)Oc1cnnc(C)c1SC(F)F + methyl radical ([CH3])	314.9
C-C	C[CH]Oc1cnnc(C)c1SC(F)F + [CH2]P(C)C	349.4
C-S	Cc1[c]c(OC(C)CP(C)C)cnn1 + FC(F)[S]	357.9
C-C	Cc1nncc(O[CH]CP(C)C)c1SC(F)F + methyl radical ([CH3])	365.1
C-H	[CH2]c1nncc(OC(C)CP(C)C)c1SC(F)F + hydrogen atom ([H])	387.6
C-H	C[C](CP(C)C)Oc1cnnc(C)c1SC(F)F + hydrogen atom ([H])	395.6
C-H	Cc1nncc(OC(C)[CH]P(C)C)c1SC(F)F + hydrogen atom ([H])	404.2
C-H	[CH2]P(C)CC(C)Oc1cnnc(C)c1SC(F)F + hydrogen atom ([H])	408.8
C-H	Cc1nncc(OC(C)CP(C)C)c1S[C](F)F + hydrogen atom ([H])	416.4
C-O	Cc1nnc[c]c1SC(F)F + CC([O])CP(C)C	427.5
C-H	[CH2]C(CP(C)C)Oc1cnnc(C)c1SC(F)F + hydrogen atom ([H])	427.6
C-C	methyl radical ([CH3]) + CC(CP(C)C)Oc1cnn[c]c1SC(F)F	429.8
C-H	Cc1nn[c]c(OC(C)CP(C)C)c1SC(F)F + hydrogen atom ([H])	443.6
C-F	Cc1nncc(OC(C)CP(C)C)c1S[CH]F + fluorine atom ([F])	478.7

OB(O)c1cccc2c1CCCC2

bond	radicals formed	enthalpy of homolysis (kJ/mol)
C-H	OB(O)c1cccc2c1[CH]CCC2 + hydrogen atom ([H])	356.0
C-H	OB(O)c1cccc2c1CCC[CH]2 + hydrogen atom ([H])	358.5
C-H	OB(O)c1cccc2c1C[CH]CC2 + hydrogen atom ([H])	409.5
C-H	OB(O)c1cccc2c1CC[CH]C2 + hydrogen atom ([H])	410.2
C-H	OB(O)c1[c]ccc2c1CCCC2 + hydrogen atom ([H])	458.0
C-H	OB(O)c1cc[c]c2c1CCCC2 + hydrogen atom ([H])	468.4
C-H	OB(O)c1c[c]cc2c1CCCC2 + hydrogen atom ([H])	470.9
C-B	O[B]O + [c]1cccc2c1CCCC2	478.9
O-H	[O]B(O)c1cccc2c1CCCC2 + hydrogen atom ([H])	480.2
B-O	hydroxyl radical ([OH]) + O[B]c1cccc2c1CCCC2	621.6

OCC1C=CCCC1

bond	radicals formed	enthalpy of homolysis (kJ/mol)
C-C	[CH2]O + [CH]1C=CCCC1	297.3
C-H	OC[C]1C=CCCC1 + hydrogen atom ([H])	345.7
C-H	OCC1C=C[CH]CC1 + hydrogen atom ([H])	352.9
C-H	O[CH]C1C=CCCC1 + hydrogen atom ([H])	397.7
C-O	hydroxyl radical ([OH]) + [CH2]C1C=CCCC1	398.7
C-H	OCC1C=CC[CH]C1 + hydrogen atom ([H])	414.9
C-H	OCC1[CH]CCC=C1 + hydrogen atom ([H])	415.9
O-H	[O]CC1C=CCCC1 + hydrogen atom ([H])	440.4
C-H	OCC1C=[C]CCC1 + hydrogen atom ([H])	456.0
C-H	OCC1[C]=CCCC1 + hydrogen atom ([H])	456.0

CS(=O)(=O)C1CCC(CO)CC1

bond	radicals formed	enthalpy of homolysis (kJ/mol)
C-S	methyl radical ([CH3]) + O=[S](=O)C1CCC(CO)CC1	297.2
C-S	C[S](=O)=O + OCC1CC[CH]CC1	303.6
C-C	CS(=O)(=O)C1CC[CH]CC1 + [CH2]O	361.1
C-O	[CH2]C1CCC(S(C)(=O)=O)CC1 + hydroxyl radical ([OH])	394.6
C-H	CS(=O)(=O)C1CCC([CH]O)CC1 + hydrogen atom ([H])	398.9
C-H	CS(=O)(=O)[C]1CCC(CO)CC1 + hydrogen atom ([H])	407.6
C-H	CS(=O)(=O)C1CC[C](CO)CC1 + hydrogen atom ([H])	410.2
C-H	CS(=O)(=O)C1C[CH]C(CO)CC1 + hydrogen atom ([H])	416.0
C-H	CS(=O)(=O)C1[CH]CC(CO)CC1 + hydrogen atom ([H])	417.9
C-H	[CH2]S(=O)(=O)C1CCC(CO)CC1 + hydrogen atom ([H])	436.2
O-H	CS(=O)(=O)C1CCC(C[O])CC1 + hydrogen atom ([H])	437.8

CN(C)C=CB(O)O

bond	radicals formed	enthalpy of homolysis (kJ/mol)
C-N	methyl radical ([CH3]) + C[N]C=CB(O)O	275.7
C-H	[CH2]N(C)C=CB(O)O + hydrogen atom ([H])	379.3
C-N	C[N]C + [CH]=CB(O)O	408.6
C-H	CN(C)[C]=CB(O)O + hydrogen atom ([H])	443.2
C-H	CN(C)C=[C]B(O)O + hydrogen atom ([H])	455.7
O-H	CN(C)C=CB([O])O + hydrogen atom ([H])	471.7
C-B	[CH]=CN(C)C + O[B]O	507.1
B-O	CN(C)C=C[B]O + hydroxyl radical ([OH])	612.1

COC(=O)c1cccc(C=CCC=O)c1

bond	radicals formed	enthalpy of homolysis (kJ/mol)
C-C	[CH2]C=Cc1cccc(C(=O)OC)c1 + formyl radical ([CH]=O)	268.1
C-H	COC(=O)c1cccc(C=C[CH]C=O)c1 + hydrogen atom ([H])	318.4
C-O	methyl radical ([CH3]) + [O]C(=O)c1cccc(C=CCC=O)c1	366.4
C-H	COC(=O)c1cccc(C=CC[C]=O)c1 + hydrogen atom ([H])	372.8
C-C	[CH]=Cc1cccc(C(=O)OC)c1 + [CH2]C=O	391.8
C-H	[CH2]OC(=O)c1cccc(C=CCC=O)c1 + hydrogen atom ([H])	415.0
C-O	methoxy radical (C[O]) + O=[C]c1cccc(C=CCC=O)c1	420.9
C-H	COC(=O)c1cccc([C]=CCC=O)c1 + hydrogen atom ([H])	439.2
C-C	CO[C]=O + O=CCC=Cc1c[c]ccc1	451.2
C-H	COC(=O)c1cccc(C=[C]CC=O)c1 + hydrogen atom ([H])	457.2
C-H	COC(=O)c1cc[c]c(C=CCC=O)c1 + hydrogen atom ([H])	470.3
C-H	COC(=O)c1c[c]cc(C=CCC=O)c1 + hydrogen atom ([H])	472.3
C-H	COC(=O)c1[c]c(C=CCC=O)ccc1 + hydrogen atom ([H])	474.2
C-H	COC(=O)c1[c]ccc(C=CCC=O)c1 + hydrogen atom ([H])	477.1
C-C	COC(=O)c1c[c]ccc1 + [CH]=CCC=O	489.8

CSc1cc(CO)nc(C(C)(C)C)c1

bond	radicals formed	enthalpy of homolysis (kJ/mol)
C-S	methyl radical ([CH3]) + CC(C)(C)c1cc([S])cc(CO)n1	300.1
C-C	CSc1cc(CO)nc([C](C)C)c1 + methyl radical ([CH3])	320.9
C-H	CSc1cc([CH]O)nc(C(C)(C)C)c1 + hydrogen atom ([H])	335.6
C-O	[CH2]c1cc(SC)cc(C(C)(C)C)n1 + hydroxyl radical ([OH])	357.6
C-S	C[S] + CC(C)(C)c1c[c]cc(CO)n1	365.1
C-H	[CH2]Sc1cc(CO)nc(C(C)(C)C)c1 + hydrogen atom ([H])	397.0
C-C	CSc1c[c]nc(C(C)(C)C)c1 + [CH2]O	406.8
C-C	CSc1c[c]nc(CO)c1 + tert-butyl radical (C[C](C)C)	408.0
C-H	[CH2]C(C)(C)c1cc(SC)cc(CO)n1 + hydrogen atom ([H])	428.3
O-H	CSc1cc(C[O])nc(C(C)(C)C)c1 + hydrogen atom ([H])	444.9
C-H	CSc1[c]c(C(C)(C)C)nc(CO)c1 + hydrogen atom ([H])	469.4
C-H	CSc1[c]c(CO)nc(C(C)(C)C)c1 + hydrogen atom ([H])	473.6

COC(=O)C(OC(F)(F)F)c1ccccc1

bond	radicals formed	enthalpy of homolysis (kJ/mol)
C-C	CO[C]=O + FC(F)(F)O[CH]c1ccccc1	321.8
C-O	COC(=O)[CH]c1ccccc1 + [O]C(F)(F)F	330.3
C-H	COC(=O)[C](OC(F)(F)F)c1ccccc1 + hydrogen atom ([H])	357.2
C-O	methyl radical ([CH3]) + [O]C(=O)C(OC(F)(F)F)c1ccccc1	376.7
C-C	COC(=O)[CH]OC(F)(F)F + phenyl radical ([c]1ccccc1)	400.3
C-H	[CH2]OC(=O)C(OC(F)(F)F)c1ccccc1 + hydrogen atom ([H])	418.7
C-O	methoxy radical (C[O]) + O=[C]C(OC(F)(F)F)c1ccccc1	419.4
C-O	COC(=O)C([O])c1ccccc1 + F[C](F)F	438.0
C-H	COC(=O)C(OC(F)(F)F)c1cc[c]cc1 + hydrogen atom ([H])	472.8
C-H	COC(=O)C(OC(F)(F)F)c1c[c]ccc1 + hydrogen atom ([H])	472.9
C-H	COC(=O)C(OC(F)(F)F)c1[c]cccc1 + hydrogen atom ([H])	474.2
C-F	COC(=O)C(O[C](F)F)c1ccccc1 + fluorine atom ([F])	533.9